# Geometry, calculated (isolated molecules, Å, at the energy minimum)

20
C6H11FOS
C 0.975 -0.941 0.929
H 1.270 -0.124 1.590
H 0.784 1.862 -3.124
H 1.513 -0.824 -0.011
C -1.025 0.372 0.100
H 1.859 2.802 -1.999
H -0.793 -1.744 0.025
C -1.265 -1.181 2.038
C -0.387 0.628 -1.231
F 2.355 0.903 -2.354
H -1.032 -0.391 2.754
H -0.963 -2.130 2.480
H 1.297 -1.876 1.386
O 0.596 1.551 -1.102
C -0.534 -0.944 0.724
H -2.103 0.317 -0.044
H -2.345 -1.201 1.895
C 1.385 1.852 -2.219
H -0.795 1.202 0.770
S -0.792 -0.133 -2.607

Structure: CC(C)CC(=S)OCF

27
C11H12N2OS
O -2.167 0.411 -1.545
H -2.531 -1.629 -0.031
H -0.856 0.896 -3.428
H 2.220 -1.351 2.547
C -0.053 0.167 -3.366
H 0.800 1.103 -0.677
H 0.086 -0.304 -4.337
C 1.274 -0.921 2.251
H -0.779 1.669 3.026
N 2.199 1.305 4.792
C 1.032 1.821 -1.462
C 0.802 0.221 2.896
H 1.885 2.419 -1.151
H -2.099 0.647 1.194
H 0.222 -1.534 -2.160
C 1.573 0.820 3.946
S 1.512 0.984 -2.984
C 0.523 -1.492 1.233
H 0.891 -2.379 0.734
H -1.085 -2.495 -0.574
C -0.697 -0.939 0.850
C -0.421 0.784 2.521
C -1.162 0.204 1.504
N -0.441 -0.810 -2.377
H 0.176 2.468 -1.636
C -1.483 -1.518 -0.300
C -1.419 -0.547 -1.468

Structure: CSCNC(=O)Cc1ccc(C#N)cc1

19
C7H11N
H 2.028 -1.479 3.472
H 0.541 -1.765 -0.468
H -1.443 1.156 0.839
C -0.317 1.713 -2.167
H -0.731 1.849 -3.155
C 1.554 -1.318 2.536
C 0.355 -0.908 0.186
C 0.337 0.601 -1.832
C 1.029 -1.155 1.462
C 0.938 0.347 -0.486
H -1.140 0.232 2.147
H -1.647 -0.702 -0.572
H -1.509 -1.764 0.821
H 0.785 1.211 0.162
H 2.017 0.209 -0.580
H -0.444 2.522 -1.459
N -1.630 0.257 1.261
C -1.169 -0.818 0.401
H 0.446 -0.188 -2.569

Structure: C#C[C@@H](CN)CC=C

32
C9H20N2O
H 0.434 1.849 -4.138
H -0.947 3.059 -2.375
C 0.562 1.545 -1.990
H 1.917 2.463 -3.406
O 0.082 -1.717 -0.263
C 1.645 1.267 -0.953
H -2.019 0.577 -0.631
H 0.729 -1.366 2.375
C -0.126 -1.613 3.004
H 1.706 0.727 -3.640
H 2.366 2.085 -0.929
H -2.147 -2.309 2.701
C 1.190 1.651 -3.376
N -1.118 0.156 -0.763
H 0.542 3.685 -1.663
H 1.076 -2.350 4.653
H -0.587 -2.930 4.664
H -2.091 -0.273 1.437
H -0.427 -0.697 3.519
C -1.262 -2.079 2.105
H -0.602 2.800 -0.657
H 0.080 -0.537 -2.281
C 0.256 -2.681 4.019
N -1.647 -1.109 1.095
H -1.188 0.582 -2.796
C -0.440 0.385 -2.024
C -0.157 2.848 -1.651
H -0.968 -2.987 1.583
H 1.213 1.166 0.043
H 2.176 0.342 -1.181
C -0.822 -0.944 0.002
H 0.571 -3.594 3.514

Structure: CCCNC(=O)NCC(C)(C)C

19
C7H12
C -0.268 0.030 0.239
H 1.036 1.847 1.831
H -2.299 -0.945 -3.126
H 2.822 -0.671 1.572
H 1.692 0.034 -0.539
H -3.955 -0.899 -2.307
H 1.269 -0.651 2.408
H -0.884 0.179 1.123
C -2.884 -0.786 -2.230
H 1.556 -1.820 1.116
C 1.747 -0.797 1.437
C 1.519 1.637 0.875
H -2.904 -0.309 -0.187
C -0.862 -0.295 -0.916
C 1.207 0.211 0.424
H -0.252 -0.444 -1.802
H 1.163 2.367 0.149
C -2.296 -0.462 -1.072
H 2.593 1.775 1.006

Structure: C=C/C=C/C(C)C

35
C9H17B2N2O4P
H -0.595 0.911 -1.684
H -2.750 -1.522 -0.520
C 1.364 1.934 0.179
B -3.172 -0.474 1.030
H 1.989 2.829 0.280
H -0.768 -1.535 3.277
C 1.496 2.616 -2.566
H -2.043 -2.474 2.474
H 0.325 2.273 0.208
P 1.808 1.196 -1.442
O -4.197 0.107 1.718
H 1.470 -2.188 -1.445
O -3.528 -1.152 -0.096
C -0.626 -0.860 0.492
N 0.868 -1.949 -0.677
H 1.618 2.311 -3.605
N 0.373 -0.450 -3.054
C -0.290 -2.038 1.175
O 2.717 0.079 1.380
H 2.231 3.395 -2.367
H 3.102 -0.015 0.504
C 0.092 -0.804 -0.681
H 0.496 3.031 -2.425
H 1.162 -3.659 0.573
H -1.410 0.480 2.061
B 1.713 1.003 1.407
C -1.669 -0.429 1.515
O 1.051 1.189 2.586
H 0.517 0.227 -3.791
H 1.385 0.591 3.259
C 0.643 -2.726 0.443
H -3.893 0.580 2.491
C 0.252 0.214 -1.753
H -0.487 -0.941 -3.267
C -1.243 -1.750 2.321

Structure: C[P@@](CB(O)O)[C@@H](N)c1[nH]cc2c1[C@@H](B(O)O)C2